Bond dissociation enthalpies (calculated, isolated molecules, 298.15 K, ±0.02 eV)

C#CCOCSC:

bond	radicals formed	bond dissociation enthalpy (eV)
C-O	C#C[CH2] + CSC[O]	3.105
C-S	C#CCO[CH2] + C[S]	3.136
C-S	C#CCOC[S] + methyl radical, [CH3]	3.218
C-O	C#CC[O] + [CH2]SC	3.506
C-H	C#C[CH]OCSC + hydrogen atom, [H]	3.719
C-H	C#CCO[CH]SC + hydrogen atom, [H]	4.094
C-H	C#CCOCS[CH2] + hydrogen atom, [H]	4.104
C-C	[C]#C + [CH2]OCSC	5.221
C-H	[C]#CCOCSC + hydrogen atom, [H]	5.771

C#CCOC[N+](=O)[O-]:

bond	radicals formed	bond dissociation enthalpy (eV)
C-N	C#CCO[CH2] + O=[N+][O-]	2.576
C-O	C#C[CH2] + [O]C[N+](=O)[O-]	3.202
C-H	C#C[CH]OC[N+](=O)[O-] + hydrogen atom, [H]	3.764
C-O	C#CC[O] + [CH2][N+](=O)[O-]	3.805
C-H	C#CCO[CH][N+](=O)[O-] + hydrogen atom, [H]	4.121
C-C	[C]#C + [CH2]OC[N+](=O)[O-]	5.289
C-H	[C]#CCOC[N+](=O)[O-] + hydrogen atom, [H]	5.794

C1CC1COCC1CC1:

bond	radicals formed	bond dissociation enthalpy (eV)
C-O	[CH2]C1CC1 + [O]CC1CC1	3.571
C-H	[CH](OCC1CC1)C1CC1 + hydrogen atom, [H]	4.080
C-C	[CH]1CC1 + [CH2]OCC1CC1	4.137
C-H	C1C[C]1COCC1CC1 + hydrogen atom, [H]	4.643
C-H	[CH]1CC1COCC1CC1 + hydrogen atom, [H]	4.720

C=C(C)COCCC:

bond	radicals formed	bond dissociation enthalpy (eV)
C-O	[CH2]C(=C)C + CCC[O]	3.147
C-H	C=C(C)[CH]OCCC + hydrogen atom, [H]	3.598
C-C	[CH2]OCC(=C)C + ethyl radical, [CH2]C	3.748
C-O	C=C(C)C[O] + [CH2]CC	3.751
C-H	[CH2]C(=C)COCCC + hydrogen atom, [H]	3.865
C-C	[CH2]COCC(=C)C + methyl radical, [CH3]	3.928
C-H	C=C(C)CO[CH]CC + hydrogen atom, [H]	4.132
C-C	C=[C]C + [CH2]OCCC	4.134
C-H	C=C(C)COC[CH]C + hydrogen atom, [H]	4.339
C-C	C=[C]COCCC + methyl radical, [CH3]	4.379
C-H	[CH2]CCOCC(=C)C + hydrogen atom, [H]	4.411
C-H	[CH]=C(C)COCCC + hydrogen atom, [H]	4.859

C=C(C)COCF:

bond	radicals formed	bond dissociation enthalpy (eV)
C-O	[CH2]C(=C)C + [O]CF	3.068
C-H	C=C(C)[CH]OCF + hydrogen atom, [H]	3.653
C-H	[CH2]C(=C)COCF + hydrogen atom, [H]	3.866
C-O	C=C(C)C[O] + [CH2]F	4.086
C-C	C=[C]C + [CH2]OCF	4.208
C-H	C=C(C)CO[CH]F + hydrogen atom, [H]	4.306
C-C	C=[C]COCF + methyl radical, [CH3]	4.392
C-H	[CH]=C(C)COCF + hydrogen atom, [H]	4.870
C-F	[CH2]OCC(=C)C + fluorine atom, [F]	5.021

C=C(C)COCP(C)C:

bond	radicals formed	bond dissociation enthalpy (eV)
C-O	[CH2]C(=C)C + CP(C)C[O]	2.829
C-P	[CH2]OCC(=C)C + C[P]C	2.983
C-P	C=C(C)COC[P]C + methyl radical, [CH3]	3.285
C-O	C=C(C)C[O] + [CH2]P(C)C	3.456
C-H	C=C(C)[CH]OCP(C)C + hydrogen atom, [H]	3.613
C-H	[CH2]C(=C)COCP(C)C + hydrogen atom, [H]	3.866
C-H	C=C(C)CO[CH]P(C)C + hydrogen atom, [H]	3.977
C-C	C=[C]C + [CH2]OCP(C)C	4.155
C-H	[CH2]P(C)COCC(=C)C + hydrogen atom, [H]	4.270
C-C	C=[C]COCP(C)C + methyl radical, [CH3]	4.404
C-H	[CH]=C(C)COCP(C)C + hydrogen atom, [H]	4.854

C=CCCOCSC:

bond	radicals formed	bond dissociation enthalpy (eV)
C-S	[CH2]OCCC=C + C[S]	3.093
C-C	allyl radical, [CH2]C=C + [CH2]OCSC	3.162
C-S	C=CCCOC[S] + methyl radical, [CH3]	3.219
C-O	C=CCC[O] + [CH2]SC	3.450
C-O	[CH2]CC=C + CSC[O]	3.706
C-H	C=C[CH]COCSC + hydrogen atom, [H]	3.729
C-H	C=CCCO[CH]SC + hydrogen atom, [H]	4.052
C-H	[CH2]SCOCCC=C + hydrogen atom, [H]	4.103
C-H	C=CC[CH]OCSC + hydrogen atom, [H]	4.154
C-C	vinyl radical, [CH]=C + [CH2]COCSC	4.390
C-H	C=[C]CCOCSC + hydrogen atom, [H]	4.685
C-H	[CH]=CCCOCSC + hydrogen atom, [H]	4.817

C=CCOCC:

bond	radicals formed	bond dissociation enthalpy (eV)
C-O	allyl radical, [CH2]C=C + CC[O]	3.061
C-H	C=C[CH]OCC + hydrogen atom, [H]	3.489
C-O	C=CC[O] + ethyl radical, [CH2]C	3.734
C-C	[CH2]OCC=C + methyl radical, [CH3]	3.793
C-H	C=CCO[CH]C + hydrogen atom, [H]	4.128
C-C	vinyl radical, [CH]=C + [CH2]OCC	4.190
C-H	[CH2]COCC=C + hydrogen atom, [H]	4.449
C-H	C=[C]COCC + hydrogen atom, [H]	4.731
C-H	[CH]=CCOCC + hydrogen atom, [H]	4.837